Electron affinities of radicals (calculated, gas phase, 298.15 K, machine-learned potential, ±0.5 kcal/mol)

radical,anion,electron affinity (kcal/mol)
C=CCC=CC(=O)[CH]C,C=CCC=CC(=O)[CH-]C,42.5
C=C[CH]C(=O)C=CCC,C=C[CH-]C(=O)C=CCC,44.3
C=C[CH]C(=O)C=CCN,C=C[CH-]C(=O)C=CCN,48.2
C=C[CH]C(=O)C=CC=C,C=CC=CC(=O)[CH-]C=C,49.0
[CH2]C(=O)C=CB(O)O,[CH2-]C(=O)C=CB(O)O,64.4
CC(=O)C=CB([O])O,CC(=O)C=CB([O-])O,81.7
CC(=O)C=CC([O])=O,CC(=O)C=CC(=O)[O-],89.4